Bonds broken and formed (computed, isolated molecules, 298.15 K, bond dissociation enthalpies in kcal/mol, ±0.5 kcal/mol):

O=[N+]([O-])c1nc(O)co1 + ClCl → Cl + O=[N+]([O-])c1nc(O)c(Cl)o1
Broken: H-C in O=[N+]([O-])c1nc(O)co1 124.1, Cl-Cl in ClCl 57.8
Formed: H-Cl in Cl 103.0, C-Cl in O=[N+]([O-])c1nc(O)c(Cl)o1 102.4
ΔH = 181.9 - 205.4 = -23.5 kcal/mol